**Electron affinities of radicals, computed (isolated molecules, 298.15 K, ±0.5 kcal/mol)**

radical,anion,electron affinity (kcal/mol)
[NH]CC1CCC(F)CC1,[NH-]CC1CCC(F)CC1,21.9
C=C[N]C(C=C)N(C)C,C=C[N-]C(C=C)N(C)C,34.8
[O]C(=O)C(Cl)Cl,O=C([O-])C(Cl)Cl,96.6
O=C(O)[C](Cl)Cl,O=C(O)[C-](Cl)Cl,50.2
[CH2]C(=O)c1nn[nH]n1,[CH2-]C(=O)c1nn[nH]n1,51.6
CC(=O)C1=N[N]N=N1,CC(=O)c1nn[n-]n1,105.7